## Enthalpies of isomers (calculated, isolated molecules, 298.15 K, ±0.01 eV)

### C11H20O

isomer: enthalpy above the lowest of these (eV)
- C[C@@H]1CCC(=O)[C@H](C(C)(C)C)C1: 0.000
- C[C@@H]1CCC(=O)[C@@H](C(C)(C)C)C1: 0.070

### C9H15N3O

- O[C@@H]1CCN[C@@H]1CCc1ccn[nH]1: 0.000
- O[C@@H]1CCN[C@H]1CCc1ccn[nH]1: 0.023

### C3H8N2Si

- C[C@@](N)([SiH3])C#N: 0.000
- N#CC[C@@H](N)[SiH3]: 0.050